Relaxed molecules, computed positions (Å). Atoms in the order of the SMILES, hydrogens last

COC/C=C/C=C\C=C/Cc1ccccc1

atom x y z
C1 -5.741 1.944 -0.835
O2 -5.286 3.248 -0.545
C3 -4.046 3.243 0.140
C4 -2.913 2.775 -0.717
C5 -2.138 1.721 -0.418
C6 -1.035 1.285 -1.251
C7 -0.220 0.234 -1.015
C8 -0.294 -0.649 0.134
C9 0.502 -1.707 0.366
C10 1.630 -2.196 -0.492
C11 2.958 -2.040 0.213
C12 3.663 -3.148 0.675
C13 4.875 -2.993 1.342
C14 5.397 -1.723 1.550
C15 4.699 -0.609 1.091
C16 3.488 -0.767 0.432
H17 -5.835 1.351 0.081
H18 -6.718 2.045 -1.298
H19 -5.068 1.422 -1.518
H20 -3.887 4.275 0.450
H21 -4.112 2.619 1.039
H22 -2.734 3.335 -1.629
H23 -2.349 1.172 0.493
H24 -0.865 1.867 -2.150
H25 0.556 0.039 -1.743
H26 -1.054 -0.435 0.874
H27 0.344 -2.266 1.282
H28 1.475 -3.253 -0.718
H29 1.655 -1.668 -1.443
H30 3.262 -4.141 0.512
H31 5.410 -3.864 1.696
H32 6.339 -1.599 2.065
H33 5.100 0.383 1.249
H34 2.942 0.102 0.087

CC(=O)OCC(=O)C(=O)CC#N

atom x y z
C1 -0.935 -1.987 1.841
C2 0.057 -1.340 0.933
O3 0.791 -0.423 1.220
O4 0.024 -1.872 -0.299
C5 0.971 -1.331 -1.217
C6 1.061 0.183 -1.245
O7 2.061 0.741 -1.625
C8 -0.185 1.001 -0.919
O9 -1.281 0.585 -1.194
C10 0.106 2.352 -0.298
C11 -1.105 3.109 -0.018
N12 -2.064 3.710 0.214
H13 -0.809 -3.067 1.826
H14 -0.813 -1.600 2.846
H15 -1.936 -1.763 1.474
H16 0.656 -1.684 -2.196
H17 1.970 -1.702 -0.996
H18 0.761 2.907 -0.970
H19 0.670 2.183 0.621